Isomers (computed, gas phase, 298.15 K)

C13H18N2O2S2 (±1.2 kJ/mol)

isomer	enthalpy above the lowest of these (kJ/mol)
NC(=O)[C@@H]1C[C@@H](CSc2cnoc2)[C@@H]2SCCC[C@@H]21	3.2
NC(=O)[C@@H]1C[C@@H](CSc2cnoc2)[C@H]2SCCC[C@H]21	4.5
NC(=O)[C@@H]1C[C@@H](CSc2cnoc2)[C@@H]2SCCC[C@H]21	0.0
NC(=O)[C@@H]1C[C@@H](CSc2cnoc2)[C@H]2SCCC[C@@H]21	10.8

C16H17N3O2S (±4 kJ/mol)

isomer	enthalpy above the lowest of these (kJ/mol)
COc1nnc2c(c1C(=O)Nc1ccccc1)CCCCS2	18.9
C=C(CN)O/N=C/c1c(N)csc1CC(=O)c1ccccc1	178.6
CS[C@@]1(CC(=O)c2ncno2)C[C@H]1C/C=N/c1ccccc1	205.9
C#Cc1cccc(CCc2nc3c([nH]2)CCN3)c1S(C)(=O)=O	195.1
OCCC[C@@](O)(c1cc(S)n[nH]1)c1ccnc2ccccc12	0.0

C10H12ClF3N4O5S (±1.4 kJ/mol)

isomer	enthalpy above the lowest of these (kJ/mol)
CN(/C(=C/Cl)c1nnon1)S(=O)(=O)[C@@]1(O)CCC[C@@H]1OC(F)(F)F	10.0
CN(/C(=C/Cl)c1nnon1)S(=O)(=O)[C@@]1(O)CCC[C@H]1OC(F)(F)F	9.9
CN(/C(=C\Cl)c1nnon1)S(=O)(=O)[C@@]1(O)CCC[C@@H]1OC(F)(F)F	0.0
CN(/C(=C\Cl)c1nnon1)S(=O)(=O)[C@@]1(O)CCC[C@H]1OC(F)(F)F	8.5